**Computed bond dissociation enthalpies (isolated molecules, 298.15 K, from a machine-learned potential, ±0.5 kcal/mol)**

**NC(C(=O)NCC(=O)O)[N+](=O)[O-]**

bond	radicals formed	bond dissociation enthalpy (kcal/mol)
C-N	[NH2] + O=C(O)CNC(=O)[CH][N+](=O)[O-]	87.3
C-C	N[CH][N+](=O)[O-] + O=[C]NCC(=O)O	70.6
C-N	NC([C]=O)[N+](=O)[O-] + [NH]CC(=O)O	100.7
C-N	[NH]C(=O)C(N)[N+](=O)[O-] + [CH2]C(=O)O	93.7
C-C	[CH2]NC(=O)C(N)[N+](=O)[O-] + O=[C]O	84.7
C-O	NC(C(=O)NC[C]=O)[N+](=O)[O-] + [OH]	110.6
N-H	[NH]C(C(=O)NCC(=O)O)[N+](=O)[O-] + [H]	103.9
C-H	N[C](C(=O)NCC(=O)O)[N+](=O)[O-] + [H]	75.3
N-H	NC(C(=O)[N]CC(=O)O)[N+](=O)[O-] + [H]	110.9
C-H	NC(C(=O)N[CH]C(=O)O)[N+](=O)[O-] + [H]	84.5
O-H	NC(C(=O)NCC([O])=O)[N+](=O)[O-] + [H]	111.9
C-N	N[CH]C(=O)NCC(=O)O + O=[N+][O-]	47.9

**Nc1ccc(CN=Cc2ccncc2)cc1**

bond	radicals formed	bond dissociation enthalpy (kcal/mol)
C-N	[NH2] + [c]1ccc(CN=Cc2ccncc2)cc1	104.1
C-C	Nc1cc[c]cc1 + [CH2]N=Cc1ccncc1	86.8
C-N	[CH2]c1ccc(N)cc1 + [N]=Cc1ccncc1	64.1
C-C	[CH]=NCc1ccc(N)cc1 + [c]1ccncc1	105.0
N-H	[NH]c1ccc(CN=Cc2ccncc2)cc1 + [H]	90.5
C-H	Nc1[c]cc(CN=Cc2ccncc2)cc1 + [H]	113.1
C-H	Nc1c[c]c(CN=Cc2ccncc2)cc1 + [H]	112.6
C-H	Nc1ccc([CH]N=Cc2ccncc2)cc1 + [H]	71.9
C-H	Nc1ccc(CN=[C]c2ccncc2)cc1 + [H]	97.7
C-H	Nc1ccc(CN=Cc2[c]cncc2)cc1 + [H]	113.4
C-H	Nc1ccc(CN=Cc2c[c]ncc2)cc1 + [H]	107.3

**O=[N+]([O-])c1ccc(C=CO)cc1**

bond	radicals formed	bond dissociation enthalpy (kcal/mol)
C-C	O=[N+]([O-])c1cc[c]cc1 + [CH]=CO	118.5
C-O	[CH]=Cc1ccc([N+](=O)[O-])cc1 + [OH]	109.4
C-H	O=[N+]([O-])c1[c]cc(C=CO)cc1 + [H]	115.2
C-H	O=[N+]([O-])c1c[c]c(C=CO)cc1 + [H]	109.6
C-H	O=[N+]([O-])c1ccc([C]=CO)cc1 + [H]	105.7
C-H	O=[N+]([O-])c1ccc(C=[C]O)cc1 + [H]	108.8
O-H	[O]C=Cc1ccc([N+](=O)[O-])cc1 + [H]	78.3
C-N	O=[N+][O-] + OC=Cc1cc[c]cc1	74.1

**CS(=O)(=O)CCCCCC(N)=O**

bond	radicals formed	bond dissociation enthalpy (kcal/mol)
C-S	[CH3] + NC(=O)CCCCC[S](=O)=O	72.8
C-S	C[S](=O)=O + [CH2]CCCCC(N)=O	74.7
C-C	[CH2]S(C)(=O)=O + [CH2]CCCC(N)=O	95.2
C-C	[CH2]CS(C)(=O)=O + [CH2]CCC(N)=O	91.1
C-C	[CH2]CCS(C)(=O)=O + [CH2]CC(N)=O	92.2
C-C	[CH2]CCCS(C)(=O)=O + [CH2]C(N)=O	88.9
C-C	[CH2]CCCCS(C)(=O)=O + N[C]=O	90.0
C-N	CS(=O)(=O)CCCCC[C]=O + [NH2]	100.8
C-H	[CH2]S(=O)(=O)CCCCCC(N)=O + [H]	104.7
C-H	CS(=O)(=O)[CH]CCCCC(N)=O + [H]	99.2
C-H	CS(=O)(=O)C[CH]CCCC(N)=O + [H]	97.3
C-H	CS(=O)(=O)CC[CH]CCC(N)=O + [H]	98.6
C-H	CS(=O)(=O)CCC[CH]CC(N)=O + [H]	98.6
C-H	CS(=O)(=O)CCCC[CH]C(N)=O + [H]	96.3
N-H	CS(=O)(=O)CCCCCC([NH])=O + [H]	111.4

**C#CS**

bond	radicals formed	bond dissociation enthalpy (kcal/mol)
C-S	[C]#C + [SH]	107.5
C-H	[C]#CS + [H]	124.5
S-H	C#C[S] + [H]	77.1

**ClC1CCNC1**

bond	radicals formed	bond dissociation enthalpy (kcal/mol)
C-Cl	[Cl] + [CH]1CCNC1	82.8
C-H	Cl[C]1CCNC1 + [H]	96.0
C-H	ClC1[CH]CNC1 + [H]	97.3
C-H	ClC1C[CH]NC1 + [H]	91.1
N-H	ClC1CC[N]C1 + [H]	91.3
C-H	ClC1[CH]NCC1 + [H]	85.8

**NCS(=O)(=O)NCF**

bond	radicals formed	bond dissociation enthalpy (kcal/mol)
C-N	[NH2] + [CH2]S(=O)(=O)NCF	90.3
C-S	[CH2]N + O=[S](=O)NCF	70.9
N-S	NC[S](=O)=O + [NH]CF	73.3
C-N	[NH]S(=O)(=O)CN + [CH2]F	95.3
C-F	[CH2]NS(=O)(=O)CN + [F]	113.0
N-H	[NH]CS(=O)(=O)NCF + [H]	103.9
C-H	N[CH]S(=O)(=O)NCF + [H]	91.3
N-H	NCS(=O)(=O)[N]CF + [H]	105.1
C-H	NCS(=O)(=O)N[CH]F + [H]	100.9

**CN=C(C)Cl**

bond	radicals formed	bond dissociation enthalpy (kcal/mol)
C-N	[CH3] + CC(=[N])Cl	79.8
C-C	CN=[C]Cl + [CH3]	94.3
C-Cl	C[C]=NC + [Cl]	87.3
C-H	[CH2]N=C(C)Cl + [H]	89.1
C-H	[CH2]C(Cl)=NC + [H]	93.9